# Calculated proton affinities (isolated molecules, 298.15 K, machine-learned potential, ±2 kJ/mol)

## CP(CF)c1cncc([Si](C)(C)C)c1

ion formed: atom; proton affinity (kJ/mol)
- CP(CF)c1c[nH+]cc([Si](C)(C)C)c1: N; 964.7
- C[PH+](CF)c1cncc([Si](C)(C)C)c1: P; 914.7

## CP(CN)C(C)(CF)C1(N)CC(NS(=O)(=O)c2csnn2)C1

- CP(CN)C(C)(CF)C1([NH3+])CC(NS(=O)(=O)c2csnn2)C1: N; 1014.5
- CP(C[NH3+])C(C)(CF)C1(N)CC(NS(=O)(=O)c2csnn2)C1: N; 985.5
- C[PH+](CN)C(C)(CF)C1(N)CC(NS(=O)(=O)c2csnn2)C1: P; 972.2
- CP(CN)C(C)(CF)C1(N)CC(NS(=O)(=O)c2csn[nH+]2)C1: N; 883.9

## CP(CN)C1SCOCC1C(F)(F)F

- C[PH+](CN)C1SCOCC1C(F)(F)F: P; 948.1
- CP(C[NH3+])C1SCOCC1C(F)(F)F: N; 937.4